## Computed bond lengths and angles (isolated molecules, atoms numbered as in the SMILES, hydrogens last)

### c1nncc2c1CCCO2

bond	length (Å)
C1:N2	1.326
N2:N3	1.339
N3:C4	1.322
C4:C5	1.400
C5:C6	1.381
C6-C7	1.502
C7-C8	1.524
C8-C9	1.515
C9-O10	1.432
C6:C1	1.398
O10-C5	1.350

angle	value (degrees)
N2-C1-C6	125.4
C1-N2-N3	118.6
N2-N3-C4	119.6
N3-C4-C5	123.6
C4-C5-C6	117.7
C4-C5-O10	117.8
C6-C5-O10	124.5
C5-C6-C7	121.3
C5-C6-C1	115.1
C7-C6-C1	123.6
C6-C7-C8	109.0
C7-C8-C9	109.2
C8-C9-O10	111.7
C9-O10-C5	115.0

### CC(C)/C=C/C(=O)O

bond	length (Å)
C1-C2	1.528
C2-C3	1.528
C2-C4	1.494
C4=C5	1.334
C5-C6	1.474
C6=O7	1.206
C6-O8	1.352

angle	value (degrees)
C1-C2-C3	110.5
C1-C2-C4	110.0
C3-C2-C4	110.0
C2-C4-C5	125.1
C4-C5-C6	120.4
C5-C6-O7	126.3
C5-C6-O8	111.4
O7-C6-O8	122.3

### FC(F)c1ccccc1C#Cc1nc[nH]n1

bond	length (Å)
F1-C2	1.359
C2-F3	1.363
C2-C4	1.499
C4:C5	1.390
C5:C6	1.388
C6:C7	1.392
C7:C8	1.386
C8:C9	1.400
C9-C10	1.428
C10#C11	1.209
C11-C12	1.421
C12:N13	1.367
N13:C14	1.315
C14:N15	1.344
N15:N16	1.346
C9:C4	1.401
N16:C12	1.329

angle	value (degrees)
F1-C2-F3	106.5
F1-C2-C4	110.5
F3-C2-C4	109.9
C2-C4-C5	119.9
C2-C4-C9	120.1
C5-C4-C9	120.0
C4-C5-C6	120.3
C5-C6-C7	120.0
C6-C7-C8	120.2
C7-C8-C9	120.2
C8-C9-C10	119.7
C8-C9-C4	119.3
C10-C9-C4	120.9
C9-C10-C11	179.2

### NN[C@]12CN[C@H](NO)[C@H]1CCCN2

bond	length (Å)
N1-N2	1.430
N2-C3	1.460
C3-C4	1.529
C4-N5	1.466
N5-C6	1.475
C6-N7	1.452
N7-O8	1.423
C6-C9	1.538
C9-C10	1.526
C10-C11	1.524
C11-C12	1.518
C12-N13	1.457
C9-C3	1.533
N13-C3	1.458

angle	value (degrees)
N1-N2-C3	110.3
N2-C3-C4	111.8
N2-C3-C9	109.8
N2-C3-N13	115.9
C4-C3-C9	101.3
C4-C3-N13	107.4
C9-C3-N13	109.6
C3-C4-N5	104.7
C4-N5-C6	106.0
N5-C6-N7	111.8
N5-C6-C9	107.7
N7-C6-C9	108.7
C6-N7-O8	108.1
C6-C9-C10	114.8

### NN[C@]12CN[C@H](NO)[C@@H]1CCCN2

bond	length (Å)
N1-N2	1.429
N2-C3	1.466
C3-C4	1.525
C4-N5	1.472
N5-C6	1.469
C6-N7	1.456
N7-O8	1.445
C6-C9	1.522
C9-C10	1.515
C10-C11	1.535
C11-C12	1.534
C12-N13	1.471
C9-C3	1.534
N13-C3	1.460

angle	value (degrees)
N1-N2-C3	113.8
N2-C3-C4	108.9
N2-C3-C9	110.0
N2-C3-N13	109.8
C4-C3-C9	100.7
C4-C3-N13	114.8
C9-C3-N13	112.2
C3-C4-N5	105.4
C4-N5-C6	110.7
N5-C6-N7	116.1
N5-C6-C9	101.4
N7-C6-C9	111.8
C6-N7-O8	106.3
C6-C9-C10	123.4

### NN[C@]12CN[C@@H](NO)[C@H]1CCCN2

bond	length (Å)
N1-N2	1.433
N2-C3	1.462
C3-C4	1.534
C4-N5	1.467
N5-C6	1.467
C6-N7	1.449
N7-O8	1.446
C6-C9	1.525
C9-C10	1.531
C10-C11	1.522
C11-C12	1.522
C12-N13	1.464
C9-C3	1.538
N13-C3	1.460

angle	value (degrees)
N1-N2-C3	111.5
N2-C3-C4	106.3
N2-C3-C9	108.5
N2-C3-N13	109.5
C4-C3-C9	102.8
C4-C3-N13	112.7
C9-C3-N13	116.4
C3-C4-N5	105.7
C4-N5-C6	109.0
N5-C6-N7	112.9
N5-C6-C9	103.0
N7-C6-C9	112.6
C6-N7-O8	106.3
C6-C9-C10	112.5